Enthalpies of isomers of C6H9NO3, computed (gas phase, 298.15 K, ±0.5 kcal/mol)

isomer                        relative enthalpy (kcal/mol)
NC(=O)C[C@@H](C=O)[C@H]1CO1   29.7
NC(=O)[C@@H](C=O)C[C@@H]1CO1  29.2
CC(=O)OC[C@@H](C#N)CO         8.6
N#C[C@@H](CO)CCC(=O)O         0.0